# Conformers (computed, gas phase, atoms numbered as in the SMILES, hydrogens last, machine-learned potential, ±0.4 kJ/mol)

## C=CCC(=O)OC(=O)CCOC

conformer,shape,energy above the lowest (kJ/mol)
1,C1-C2-C3-C4 -127°; C2-C3-C4-O5 -10°; C3-C4-O6-C7 -75°; C4-O6-C7-O8 -2°; O6-C7-C9-C10 -140°,0.00
2,C1-C2-C3-C4 -129°; C2-C3-C4-O5 -10°; C3-C4-O6-C7 -173°; C4-O6-C7-O8 -141°; O6-C7-C9-C10 142°,0.37
3,C1-C2-C3-C4 -129°; C2-C3-C4-O5 13°; C3-C4-O6-C7 -37°; C4-O6-C7-O8 -22°; O6-C7-C9-C10 -51°,0.51
4,C1-C2-C3-C4 -127°; C2-C3-C4-O5 -1°; C3-C4-O6-C7 -152°; C4-O6-C7-O8 30°; O6-C7-C9-C10 -175°,2.52
5,C1-C2-C3-C4 -126°; C2-C3-C4-O5 13°; C3-C4-O6-C7 -39°; C4-O6-C7-O8 -22°; O6-C7-C9-C10 -63°,3.06

## C=CCC(=O)OC(=O)CCc1ccccc1

conformer,shape,energy above the lowest (kJ/mol)
1,C1-C2-C3-C4 -112°; C2-C3-C4-O5 134°; C3-C4-O6-C7 -53°; C4-O6-C7-O8 -10°; O6-C7-C9-C10 -148°,0.00
2,C1-C2-C3-C4 -125°; C2-C3-C4-O5 -31°; C3-C4-O6-C7 49°; C4-O6-C7-O8 16°; O6-C7-C9-C10 128°,2.26
3,C1-C2-C3-C4 -120°; C2-C3-C4-O5 -129°; C3-C4-O6-C7 42°; C4-O6-C7-O8 16°; O6-C7-C9-C10 18°,3.15
4,C1-C2-C3-C4 -128°; C2-C3-C4-O5 15°; C3-C4-O6-C7 -27°; C4-O6-C7-O8 -28°; O6-C7-C9-C10 -46°,4.18
5,C1-C2-C3-C4 -94°; C2-C3-C4-O5 -87°; C3-C4-O6-C7 -159°; C4-O6-C7-O8 -140°; O6-C7-C9-C10 120°,6.35

## C=CCC(=O)OC(=O)CO

conformer,shape,energy above the lowest (kJ/mol)
1,C1-C2-C3-C4 -118°; C2-C3-C4-O5 -131°; C3-C4-O6-C7 48°; C4-O6-C7-O8 17°; O6-C7-C9-O10 -176°; hydrogen bond O10-H···O8 2.11 Å,0.00
2,C1-C2-C3-C4 128°; C2-C3-C4-O5 8°; C3-C4-O6-C7 -151°; C4-O6-C7-O8 29°; O6-C7-C9-O10 -172°; hydrogen bond O10-H···O8 2.13 Å,1.86
3,C1-C2-C3-C4 128°; C2-C3-C4-O5 5°; C3-C4-O6-C7 -177°; C4-O6-C7-O8 -176°; O6-C7-C9-O10 175°; hydrogen bond O10-H···O8 2.05 Å,2.56
4,C1-C2-C3-C4 -127°; C2-C3-C4-O5 -12°; C3-C4-O6-C7 -174°; C4-O6-C7-O8 -133°; O6-C7-C9-O10 12°; hydrogen bond O10-H···O5 2.16 Å,3.35
5,C1-C2-C3-C4 -116°; C2-C3-C4-O5 107°; C3-C4-O6-C7 171°; C4-O6-C7-O8 132°; O6-C7-C9-O10 -11°; hydrogen bond O10-H···O5 2.18 Å,4.13